## Conformers, computed (gas phase, atoms numbered as in the SMILES, hydrogens last, ±0.4 kJ/mol)

### CS[C@@H]1CCCC[C@@H]1/C=C\c1n[nH]c2cnc(Cl)cc12

conformer  shape                                                                                           ΔE (kJ/mol)
1          C1-S2-C3-C4 -135°; C7-C8-C9-C10 148°; C9-C10-C11-N12 16°; S2 on C3 axial; C9 on C8 equatorial   0.00
2          C1-S2-C3-C4 178°; C7-C8-C9-C10 91°; C9-C10-C11-N12 -20°; S2 on C3 equatorial; C9 on C8 axial    0.32
3          C1-S2-C3-C4 -83°; C7-C8-C9-C10 146°; C9-C10-C11-N12 17°; S2 on C3 axial; C9 on C8 equatorial    0.70
4          C1-S2-C3-C4 -76°; C7-C8-C9-C10 112°; C9-C10-C11-N12 -138°; S2 on C3 axial; C9 on C8 equatorial  5.16
5          C1-S2-C3-C4 -172°; C7-C8-C9-C10 121°; C9-C10-C11-N12 138°; S2 on C3 equatorial; C9 on C8 axial  5.93

### CS[C@@H]1CCCC[C@H]1/C=C/c1n[nH]c2cnc(Cl)cc12

conformer  shape                                                                                               ΔE (kJ/mol)
1          C1-S2-C3-C4 70°; C7-C8-C9-C10 3°; C9-C10-C11-N12 161°; S2 on C3 equatorial; C9 on C8 equatorial     0.00
2          C1-S2-C3-C4 -145°; C7-C8-C9-C10 11°; C9-C10-C11-N12 -10°; S2 on C3 equatorial; C9 on C8 equatorial  4.41
3          C1-S2-C3-C4 -163°; C7-C8-C9-C10 -126°; C9-C10-C11-N12 173°; S2 on C3 axial; C9 on C8 axial          5.61
4          C1-S2-C3-C4 -67°; C7-C8-C9-C10 6°; C9-C10-C11-N12 4°; S2 on C3 equatorial; C9 on C8 equatorial      8.23
5          C1-S2-C3-C4 -161°; C7-C8-C9-C10 -123°; C9-C10-C11-N12 0°; S2 on C3 axial; C9 on C8 axial            9.31

### CS[C@@H]1CCCC[C@H]1/C=C\c1n[nH]c2cnc(Cl)cc12

conformer  shape                                                                                                 ΔE (kJ/mol)
1          C1-S2-C3-C4 -65°; C7-C8-C9-C10 -89°; C9-C10-C11-N12 18°; S2 on C3 equatorial; C9 on C8 equatorial     0.00
2          C1-S2-C3-C4 -58°; C7-C8-C9-C10 -120°; C9-C10-C11-N12 -140°; S2 on C3 equatorial; C9 on C8 equatorial  4.36
3          C1-S2-C3-C4 -137°; C7-C8-C9-C10 55°; C9-C10-C11-N12 23°; S2 on C3 equatorial; C9 on C8 equatorial     15.32
4          C1-S2-C3-C4 -72°; C7-C8-C9-C10 52°; C9-C10-C11-N12 30°; S2 on C3 equatorial; C9 on C8 equatorial      16.47
5          C1-S2-C3-C4 70°; C7-C8-C9-C10 54°; C9-C10-C11-N12 20°; S2 on C3 equatorial; C9 on C8 equatorial       16.84